Conformers (computed, gas phase, atoms numbered as in the SMILES, hydrogens last, ±0.1 kcal/mol)

**OC[C@@H](O)[C@@H](O)[SiH3]**

conformer: shape | relative energy (kcal/mol)
1: H8-O1-C2-C3 55°; O1-C2-C3-O4 -56°; C2-C3-O4-H12 165°; C2-C3-C5-O6 -173°; C3-C5-O6-H14 166°; hydrogen bond O4-H···O6 2.17 Å | 0.00
2: H8-O1-C2-C3 77°; O1-C2-C3-O4 49°; C2-C3-O4-H12 -34°; C2-C3-C5-O6 -64°; C3-C5-O6-H14 -49°; hydrogen bond O4-H···O1 2.15 Å; hydrogen bond O6-H···O4 2.24 Å | 0.95
3: H8-O1-C2-C3 174°; O1-C2-C3-O4 -72°; C2-C3-O4-H12 90°; C2-C3-C5-O6 -75°; C3-C5-O6-H14 59°; hydrogen bond O4-H···O6 2.18 Å; hydrogen bond O6-H···O1 1.98 Å | 1.19
4: H8-O1-C2-C3 52°; O1-C2-C3-O4 -54°; C2-C3-O4-H12 158°; C2-C3-C5-O6 -169°; C3-C5-O6-H14 -74°; hydrogen bond O4-H···O6 2.15 Å | 1.20
5: H8-O1-C2-C3 -167°; O1-C2-C3-O4 59°; C2-C3-O4-H12 -51°; C2-C3-C5-O6 169°; C3-C5-O6-H14 54° | 1.91

17
OC[C@@H](O)[C@@H](O)[SiH3] conformer 1, 0.00 kcal/mol
O -1.3677 -0.1532 -1.4998
C -1.5254 0.8176 -0.4799
C -0.7394 0.4171 0.7489
O -1.2037 -0.8745 1.1070
C 0.7599 0.3949 0.4970
O 1.3210 -0.1555 1.7048
Si 1.3801 -0.5824 -1.0118
H -1.6226 -0.9930 -1.1031
H -2.5778 0.9366 -0.2150
H -1.1582 1.7622 -0.8786
H -0.9452 1.1231 1.5617
H -0.5564 -1.2338 1.7218
H 1.0869 1.4369 0.3865
H 2.2350 -0.3972 1.5398
H 2.8215 -0.7630 -0.6859
H 0.7958 -1.9269 -1.1340
H 1.2962 0.1913 -2.2592

17
OC[C@@H](O)[C@@H](O)[SiH3] conformer 2, 0.95 kcal/mol
O -2.5246 -0.8049 -0.4287
C -1.2385 -0.2267 -0.6356
C -0.3890 -0.3657 0.6155
O -0.4425 -1.7105 1.0705
C 1.0822 -0.0541 0.3882
O 1.6574 -0.9893 -0.5199
Si 1.4649 1.6694 -0.2838
H -3.0511 -0.1963 0.0931
H -1.3224 0.8209 -0.9319
H -0.7820 -0.7834 -1.4504
H -0.7736 0.3052 1.3951
H -1.3276 -2.0310 0.8650
H 1.5690 -0.1397 1.3688
H 1.3936 -1.8602 -0.2034
H 0.9631 1.8098 -1.6631
H 0.8002 2.6724 0.5760
H 2.9208 1.8841 -0.2552

17
OC[C@@H](O)[C@@H](O)[SiH3] conformer 3, 1.19 kcal/mol
O -0.7062 -1.7830 0.0100
C -1.0110 -0.7088 -0.8778
C -0.9337 0.5967 -0.1070
O -2.0225 0.7209 0.7846
C 0.3811 0.7788 0.6530
O 0.4004 -0.0556 1.8220
Si 1.9707 0.5469 -0.3484
H -0.8434 -2.6143 -0.4444
H -2.0198 -0.8162 -1.2786
H -0.2976 -0.6893 -1.7086
H -1.0252 1.4044 -0.8374
H -1.7329 0.3209 1.6124
H 0.3794 1.7999 1.0413
H 0.2977 -0.9623 1.5083
H 2.1482 -0.8803 -0.6809
H 1.9006 1.3284 -1.6030
H 3.1142 1.0131 0.4546

17
OC[C@@H](O)[C@@H](O)[SiH3] conformer 4, 1.20 kcal/mol
O 1.4229 -1.4568 -0.3793
C 0.2633 -1.2837 -1.1689
C -0.8088 -0.5591 -0.3816
O -0.9943 -1.3034 0.8107
C -0.4494 0.8860 -0.0504
O -1.4074 1.3820 0.9052
Si 1.2618 1.2390 0.7065
H 1.1228 -1.8649 0.4396
H 0.5531 -0.7027 -2.0440
H -0.1266 -2.2469 -1.5066
H -1.7404 -0.5631 -0.9650
H -1.3885 -0.6985 1.4483
H -0.5103 1.4710 -0.9758
H -2.2392 1.5393 0.4512
H 1.1825 2.6393 1.1701
H 1.5510 0.3761 1.8635
H 2.3076 1.1464 -0.3235

**OC[C@@H](O)[C@H](O)[SiH3]**

1: H8-O1-C2-C3 72°; O1-C2-C3-O4 -62°; C2-C3-O4-H12 99°; C2-C3-C5-O6 -72°; C3-C5-O6-H14 56°; hydrogen bond O4-H···O6 2.17 Å; hydrogen bond O6-H···O1 2.05 Å | 0.00
2: H8-O1-C2-C3 -164°; O1-C2-C3-O4 55°; C2-C3-O4-H12 -43°; C2-C3-C5-O6 -58°; C3-C5-O6-H14 -54°; hydrogen bond O4-H···O1 2.18 Å | 0.65
3: H8-O1-C2-C3 53°; O1-C2-C3-O4 -61°; C2-C3-O4-H12 165°; C2-C3-C5-O6 -173°; C3-C5-O6-H14 164°; hydrogen bond O4-H···O6 2.16 Å | 0.65
4: H8-O1-C2-C3 171°; O1-C2-C3-O4 -73°; C2-C3-O4-H12 89°; C2-C3-C5-O6 -75°; C3-C5-O6-H14 60°; hydrogen bond O4-H···O6 2.18 Å; hydrogen bond O6-H···O1 1.97 Å | 0.87
5: H8-O1-C2-C3 -168°; O1-C2-C3-O4 56°; C2-C3-O4-H12 -50°; C2-C3-C5-O6 -177°; C3-C5-O6-H14 45°; hydrogen bond O6-H···O4 2.19 Å | 1.00

17
OC[C@@H](O)[C@H](O)[SiH3] conformer 1, 0.00 kcal/mol
O 1.6379 1.3557 1.2331
C 0.3480 1.7282 0.7542
C -0.1913 0.7318 -0.2604
O 0.6636 0.7017 -1.3931
C -0.3459 -0.6763 0.3158
O 0.9418 -1.2740 0.5107
Si -1.3086 -1.8543 -0.8086
H 2.2536 1.5069 0.5117
H 0.3842 2.7207 0.3014
H -0.3046 1.7668 1.6255
H -1.1688 1.0949 -0.5919
H 1.2300 -0.0699 -1.2775
H -0.8800 -0.5977 1.2714
H 1.4391 -0.6743 1.0815
H -1.5197 -3.1314 -0.1044
H -0.5633 -2.0919 -2.0567
H -2.6160 -1.2369 -1.1127

17
OC[C@@H](O)[C@H](O)[SiH3] conformer 2, 0.65 kcal/mol
O 1.1258 0.1857 2.5740
C 1.3124 -0.2091 1.2166
C -0.0529 -0.1417 0.5669
O -0.6108 1.1517 0.7450
C -0.0018 -0.3860 -0.9298
O 0.8506 0.5675 -1.5762
Si -1.7097 -0.3495 -1.7542
H 1.9785 0.3966 2.9550
H 1.6969 -1.2301 1.1564
H 1.9962 0.4657 0.7019
H -0.6984 -0.8962 1.0320
H -0.4319 1.4010 1.6571
H 0.4553 -1.3630 -1.1043
H 0.5287 1.4336 -1.3063
H -2.1722 1.0455 -1.8551
H -1.5902 -0.9233 -3.1076
H -2.6764 -1.1483 -0.9714

17
OC[C@@H](O)[C@H](O)[SiH3] conformer 3, 0.65 kcal/mol
O -0.4462 -1.6581 -1.6558
C -1.1814 -0.5597 -1.1562
C -0.8362 -0.2708 0.2905
O -1.1762 -1.4460 1.0127
C 0.6327 0.0561 0.4963
O 0.7977 0.1324 1.9308
Si 1.1935 1.6929 -0.2709
H -0.5936 -2.3787 -1.0365
H -2.2564 -0.7450 -1.2207
H -0.9447 0.2949 -1.7884
H -1.4433 0.5710 0.6447
H -0.7509 -1.3663 1.8721
H 1.2144 -0.7797 0.0980
H 1.7338 0.0919 2.1340
H 1.2473 1.6191 -1.7438
H 0.2662 2.7645 0.1396
H 2.5435 1.9816 0.2537

17
OC[C@@H](O)[C@H](O)[SiH3] conformer 4, 0.87 kcal/mol
O -1.1897 0.8739 1.7960
C -1.5655 0.9305 0.4198
C -0.3648 0.5680 -0.4360
O 0.5907 1.6078 -0.4476
C 0.2965 -0.7445 0.0001
O 1.0557 -0.5408 1.1968
Si 1.5125 -1.4287 -1.2754
H -1.8956 1.2408 2.3285
H -1.8917 1.9368 0.1529
H -2.3760 0.2229 0.2215
H -0.7331 0.4633 -1.4602
H 1.1748 1.4385 0.3004
H -0.4898 -1.4917 0.1679
H 0.4365 -0.2274 1.8669
H 2.6560 -0.5180 -1.4462
H 1.9867 -2.7501 -0.8253
H 0.7967 -1.5812 -2.5600

**OC[C@@H](O)CBr**

1: H7-O1-C2-C3 54°; O1-C2-C3-O4 -59°; C2-C3-O4-H11 171°; C2-C3-C5-Br6 -177° | 0.00
2: H7-O1-C2-C3 -51°; O1-C2-C3-O4 59°; C2-C3-O4-H11 -178°; C2-C3-C5-Br6 -180° | 0.51
3: H7-O1-C2-C3 -48°; O1-C2-C3-O4 57°; C2-C3-O4-H11 77°; C2-C3-C5-Br6 -67° | 1.18
4: H7-O1-C2-C3 -72°; O1-C2-C3-O4 -40°; C2-C3-O4-H11 29°; C2-C3-C5-Br6 -56°; hydrogen bond O4-H···O1 2.09 Å | 1.59
5: H7-O1-C2-C3 -173°; O1-C2-C3-O4 57°; C2-C3-O4-H11 -44°; C2-C3-C5-Br6 67°; hydrogen bond O4-H···O1 2.18 Å | 1.69

13
OC[C@@H](O)CBr conformer 1, 0.00 kcal/mol
O -0.2733 -0.0055 1.9716
C -0.8692 0.5968 0.8427
C -0.0426 0.3739 -0.4126
O 1.2221 0.9473 -0.1378
C 0.0647 -1.1032 -0.7242
Br 1.2006 -1.3860 -2.2822
H 0.6256 0.3328 2.0162
H -0.9889 1.6736 0.9863
H -1.8562 0.1521 0.7273
H -0.5246 0.8875 -1.2511
H 1.8203 0.7087 -0.8525
H -0.9016 -1.5285 -0.9761
H 0.5229 -1.6494 0.0923

13
OC[C@@H](O)CBr conformer 2, 0.51 kcal/mol
O -1.4167 1.5241 -1.0651
C -0.1422 1.1210 -0.6197
C -0.2386 -0.1124 0.2582
O -0.8378 -1.1054 -0.5549
C 1.1317 -0.5347 0.7363
Br 0.9962 -2.1229 1.8539
H -1.8333 0.7432 -1.4402
H 0.5209 0.9032 -1.4637
H 0.2753 1.9521 -0.0539
H -0.8775 0.1120 1.1173
H -0.9526 -1.8995 -0.0252
H 1.7746 -0.8082 -0.0946
H 1.6000 0.2275 1.3515

13
OC[C@@H](O)CBr conformer 3, 1.18 kcal/mol
O -1.9026 -0.5836 -1.1539
C -0.5370 -0.2446 -1.0496
C -0.2383 0.3266 0.3249
O -0.6131 -0.6023 1.3281
C 1.1867 0.8061 0.4994
Br 2.4588 -0.6732 0.4351
H -2.1201 -1.0808 -0.3599
H -0.3321 0.4990 -1.8195
H 0.1024 -1.1137 -1.2322
H -0.8853 1.1935 0.4796
H 0.0716 -1.2804 1.3600
H 1.3268 1.2593 1.4744
H 1.4822 1.4942 -0.2865

13
OC[C@@H](O)CBr conformer 4, 1.59 kcal/mol
O 0.0101 1.9120 0.1470
C -0.5511 0.8815 -0.6479
C 0.2544 -0.4156 -0.5432
O 1.6311 -0.1356 -0.5269
C -0.1472 -1.3224 0.6048
Br -0.0763 -0.4610 2.3573
H -0.1556 1.6958 1.0696
H -1.5976 0.7002 -0.3895
H -0.5052 1.2447 -1.6716
H 0.0544 -1.0055 -1.4443
H 1.7208 0.7380 -0.1273
H -1.1713 -1.6686 0.4955
H 0.5333 -2.1636 0.6765

**OC[C@@H](O)CC1CC1**

1: H9-O1-C2-C3 52°; O1-C2-C3-O4 -59°; C2-C3-O4-H13 163°; C2-C3-C5-C6 -176°; C3-C5-C6-C7 88° | 0.00
2: H9-O1-C2-C3 -49°; O1-C2-C3-O4 58°; C2-C3-O4-H13 176°; C2-C3-C5-C6 179°; C3-C5-C6-C7 156° | 0.09
3: H9-O1-C2-C3 -165°; O1-C2-C3-O4 57°; C2-C3-O4-H13 -48°; C2-C3-C5-C6 176°; C3-C5-C6-C7 -155°; hydrogen bond O4-H···O1 2.23 Å | 0.74
4: H9-O1-C2-C3 74°; O1-C2-C3-O4 54°; C2-C3-O4-H13 -41°; C2-C3-C5-C6 177°; C3-C5-C6-C7 -156°; hydrogen bond O4-H···O1 2.25 Å | 0.89
5: H9-O1-C2-C3 -171°; O1-C2-C3-O4 58°; C2-C3-O4-H13 -47°; C2-C3-C5-C6 65°; C3-C5-C6-C7 -162°; hydrogen bond O4-H···O1 2.22 Å | 1.06